Effects of one substituent (computed, gas phase, 298.15 K, from a machine-learned potential, ±0.02 eV)

Bond dissociation enthalpy

| substituent | molecule | product | bond dissociation enthalpy (eV) |
| --- | --- | --- | --- |
| cyanomethyl | N#CCC(N)C(=O)NCOC(F)(F)F | N#CC[CH]C(=O)NCOC(F)(F)F + [NH2] | 3.702 |
| H | NCC(=O)NCOC(F)(F)F | [NH2] + [CH2]C(=O)NCOC(F)(F)F | 3.663 |
| carbamoyl | NC(=O)C(N)C(=O)NCOC(F)(F)F | NC(=O)[CH]C(=O)NCOC(F)(F)F + [NH2] | 3.673 |
| formyl | NC(C=O)C(=O)NCOC(F)(F)F | [NH2] + O=C[CH]C(=O)NCOC(F)(F)F | 3.489 |
| vinyl | C=CC(N)C(=O)NCOC(F)(F)F | C=C[CH]C(=O)NCOC(F)(F)F + [NH2] | 3.149 |
| trimethylsilyl | C[Si](C)(C)C(N)C(=O)NCOC(F)(F)F | C[Si](C)(C)[CH]C(=O)NCOC(F)(F)F + [NH2] | 3.593 |

| substituent | molecule | product | bond dissociation enthalpy (eV) |
| --- | --- | --- | --- |
| phenyl | CC(O)Cc1ccccc1 | CC([O])Cc1ccccc1 + [H] | 4.654 |
| tert-butyl | CC(O)CC(C)(C)C | CC([O])CC(C)(C)C + [H] | 4.538 |
| ethynyl | C#CCC(C)O | C#CCC(C)[O] + [H] | 4.659 |
| methoxy | COCC(C)O | COCC(C)[O] + [H] | 4.659 |
| chloro | CC(O)CCl | CC([O])CCl + [H] | 4.684 |
| carbamoyl | CC(O)CC(N)=O | CC([O])CC(N)=O + [H] | 4.703 |
| methoxycarbonyl | COC(=O)CC(C)O | COC(=O)CC(C)[O] + [H] | 4.732 |
| H | 2-propanol (CC(C)O) | CC(C)[O] + [H] | 4.606 |

Proton affinity

| substituent | molecule | product | proton affinity (eV) |
| --- | --- | --- | --- |
| mercapto | COCC(N)CS | COCC([NH3+])CS | 9.801 |
| formyl | COCC(N)CC=O | COCC([NH3+])CC=O | 9.892 |
| methoxycarbonyl | COCC(N)CC(=O)OC | COCC([NH3+])CC(=O)OC | 10.047 |
| cyclopropyl | COCC(N)CC1CC1 | COCC([NH3+])CC1CC1 | 9.958 |
| ethyl | CCCC(N)COC | CCCC([NH3+])COC | 9.855 |
| phenyl | COCC(N)Cc1ccccc1 | COCC([NH3+])Cc1ccccc1 | 9.946 |
| tert-butyl | COCC(N)CC(C)(C)C | COCC([NH3+])CC(C)(C)C | 9.962 |
| vinyl | C=CCC(N)COC | C=CCC([NH3+])COC | 9.888 |